Conformers of CC(=O)[C@@H]1CN[C@](C)(B(O)O)S1 (computed, isolated molecules, atoms numbered as in the SMILES, hydrogens last, machine-learned potential, ±0.1 kcal/mol):

| conformer | shape | relative energy (kcal/mol) |
| --- | --- | --- |
| 1 | C1-C2-C4-C5 -141°; N6-C7-B9-O10 109°; C7-B9-O10-H23 -178°; C7-B9-O11-H24 -7°; hydrogen bond O11-H···O3 1.82 Å | 0.00 |
| 2 | C1-C2-C4-C5 -161°; N6-C7-B9-O10 24°; C7-B9-O10-H23 -5°; C7-B9-O11-H24 -177°; hydrogen bond O10-H···N6 2.25 Å | 1.61 |
| 3 | C1-C2-C4-C5 78°; N6-C7-B9-O10 -149°; C7-B9-O10-H23 10°; C7-B9-O11-H24 -5° | 1.82 |
| 4 | C1-C2-C4-C5 -166°; N6-C7-B9-O10 165°; C7-B9-O10-H23 175°; C7-B9-O11-H24 -175° | 6.51 |
| 5 | C1-C2-C4-C5 -175°; N6-C7-B9-O10 -3°; C7-B9-O10-H23 -178°; C7-B9-O11-H24 177° | 9.80 |